**Calculated geometry and vibrations (gas phase, Å, at the energy minimum)**

CC(=O)Oc1cccc(/C=C\CN(C)C)c1, C13H17NO2

33
C13H17NO2
H -1.179 3.146 -2.103
C -2.095 0.491 -0.284
H 2.916 2.099 2.932
H -3.095 0.850 0.014
H -0.668 2.018 1.277
C 0.038 -3.328 -0.584
C -1.824 2.312 -1.831
C -2.262 -0.550 -1.353
N -1.259 1.621 -0.687
C -0.266 -1.978 -0.791
H 4.163 0.978 2.315
H -2.087 2.954 0.749
H 3.381 2.105 1.216
H -1.634 0.044 0.599
C 2.153 0.481 1.794
H -1.889 1.637 -2.682
H 2.880 -2.992 1.250
H -1.770 -2.330 -2.311
H 1.379 -4.746 0.303
C 0.597 -1.004 -0.283
C -1.118 2.537 0.432
O 2.612 -0.444 0.910
C 3.226 1.482 2.096
H -0.614 -4.087 -0.995
C 1.158 -3.700 0.147
C 2.001 -2.729 0.680
O 1.042 0.484 2.247
H -2.831 2.709 -1.621
H -0.470 3.364 0.143
H 0.409 0.044 -0.479
H -3.124 -0.450 -2.001
C -1.476 -1.620 -1.545
C 1.705 -1.397 0.448

Harmonic vibrations (cm^-1): 40, 50, 56, 75, 79, 94, 102, 130, 168, 232, 266, 274, 280, 315, 332, 393, 394, 410, 446, 450, 478, 509, 538, 594, 614, 667, 696, 707, 756, 759, 823, 878, 899, 927, 957, 972, 977, 990, 1001, 1017, 1036, 1056, 1067, 1070, 1082, 1100, 1124, 1177, 1180, 1187, 1216, 1255, 1258, 1264, 1302, 1316, 1322, 1349, 1391, 1409, 1441, 1447, 1470, 1473, 1480, 1487, 1495, 1501, 1508, 1513, 1521, 1525, 1630, 1655, 1689, 1813, 2926, 2932, 2941, 3064, 3068, 3075, 3081, 3127, 3129, 3141, 3143, 3167, 3175, 3179, 3182, 3197, 3213
Zero-point energy: 7.557 eV
Entropy at 298.15 K (vibrations below 60 cm^-1 counted as 60): 538.3 J/(mol K)
Rotational constants (GHz): 0.598, 0.467, 0.283

O=C(Cc1ccncc1)O/N=C\c1ccccc1, C14H12N2O2

30
C14H12N2O2
H -0.657 -0.259 -2.979
C -2.048 -0.164 2.854
C 2.321 0.171 -1.461
C 0.587 -1.794 -2.143
C 0.358 2.766 -1.181
H 0.268 -0.150 0.376
N -0.849 2.620 0.780
H 3.446 -1.471 -0.653
H 3.046 0.917 -1.163
C 1.149 0.537 -2.117
H -2.735 -1.908 3.891
C 0.271 -0.481 -2.470
C -0.393 -0.524 1.138
C -0.418 -1.884 1.418
O 0.476 3.945 -1.050
C -1.265 1.813 1.684
H -1.770 2.357 2.476
C 0.835 1.979 -2.389
C -1.262 -2.389 2.401
H 0.044 2.059 -3.137
N 1.699 -2.152 -1.496
O -0.241 1.921 -0.291
H -1.278 -3.450 2.609
H 1.702 2.511 -2.775
H -2.676 0.510 3.422
C -2.080 -1.525 3.121
H -0.090 -2.597 -2.404
H 0.229 -2.547 0.859
C -1.215 0.356 1.855
C 2.546 -1.169 -1.173

Harmonic vibrations (cm^-1): 16, 27, 29, 59, 68, 98, 132, 184, 202, 264, 274, 320, 375, 382, 410, 420, 486, 500, 554, 591, 619, 625, 672, 678, 703, 711, 760, 775, 820, 822, 862, 874, 886, 927, 931, 945, 958, 981, 985, 996, 1004, 1010, 1018, 1021, 1051, 1092, 1107, 1113, 1174, 1178, 1207, 1216, 1226, 1237, 1245, 1276, 1325, 1335, 1355, 1371, 1380, 1447, 1469, 1482, 1530, 1534, 1612, 1624, 1647, 1650, 1678, 1840, 3063, 3124, 3154, 3173, 3174, 3176, 3186, 3190, 3194, 3197, 3208, 3261
Zero-point energy: 6.352 eV
Entropy at 298.15 K (vibrations below 60 cm^-1 counted as 60): 520.5 J/(mol K)
Rotational constants (GHz): 0.547, 0.382, 0.244

COC(=O)C#C[C@@H]1CCN[C@@H]2CN[C@@](O)([Si](C)(C)C)[C@@H]12, C14H24N2O3Si

44
C14H24N2O3Si
H -1.026 3.741 -2.522
C -0.954 3.039 -1.693
Si -0.448 -0.447 2.177
H -2.489 0.332 3.302
H -0.388 -2.637 1.041
C 0.537 1.085 -0.211
H -1.818 -1.746 0.546
H 2.657 -0.408 0.754
H 1.539 1.360 2.789
C 1.072 -4.547 -4.124
H -1.648 1.356 -2.841
C -1.806 0.782 2.579
H 0.779 -0.046 4.326
C 0.416 -0.911 3.768
H 0.087 4.360 -0.543
H -1.896 3.091 -1.126
H -1.411 1.695 3.029
N 0.196 3.407 -0.865
C -0.179 -1.828 -2.105
H 1.261 3.449 1.983
H -0.273 -1.448 4.422
C 0.279 2.503 0.266
O 1.767 -0.777 0.802
C -0.377 -0.734 -1.637
H 2.323 3.034 0.631
H 1.602 -5.124 -3.371
C 0.914 0.341 1.077
C 1.454 2.709 1.207
O 0.812 -3.223 -3.643
H 1.265 -1.563 3.562
H -1.530 0.577 -0.502
H -0.653 2.506 0.853
H -2.394 1.064 1.706
H -1.773 -2.510 2.134
C -1.175 -1.972 1.395
H 0.100 1.587 -2.871
C -0.609 0.601 -1.096
C -0.784 1.626 -2.233
N 1.683 1.376 1.792
H 1.683 -4.416 -5.009
H 0.140 -5.050 -4.368
O -0.414 -4.159 -2.004
H 1.442 1.111 -0.831
C 0.039 -3.185 -2.548

Harmonic vibrations (cm^-1): 2, 26, 31, 49, 74, 88, 112, 118, 143, 151, 158, 161, 176, 180, 197, 205, 210, 218, 222, 234, 247, 263, 286, 308, 313, 330, 344, 387, 429, 467, 482, 484, 545, 569, 575, 596, 615, 632, 658, 679, 694, 704, 756, 765, 770, 774, 836, 842, 859, 862, 865, 890, 917, 920, 961, 969, 1006, 1035, 1052, 1086, 1097, 1113, 1120, 1146, 1152, 1173, 1184, 1188, 1210, 1223, 1229, 1261, 1270, 1285, 1288, 1295, 1296, 1307, 1320, 1335, 1338, 1356, 1374, 1386, 1409, 1431, 1450, 1456, 1459, 1460, 1470, 1474, 1476, 1477, 1480, 1487, 1496, 1508, 1508, 1528, 1769, 2308, 2938, 2946, 3003, 3018, 3022, 3027, 3031, 3033, 3052, 3066, 3087, 3091, 3099, 3101, 3105, 3108, 3112, 3123, 3130, 3149, 3183, 3516, 3576, 3770
Zero-point energy: 10.068 eV
Entropy at 298.15 K (vibrations below 60 cm^-1 counted as 60): 663.8 J/(mol K)
Rotational constants (GHz): 0.409, 0.212, 0.167

COC(=O)C#C[C@@H]1CCN[C@@H]2CN[C@@](O)([Si](C)(C)C)[C@H]12, C14H24N2O3Si

44
C14H24N2O3Si
N 2.583 0.796 -0.335
H -4.169 -4.218 1.214
C -0.340 -1.167 2.327
H -1.568 1.764 -1.486
H 1.202 1.290 3.871
H 0.487 1.148 -4.514
C 1.180 2.264 -1.429
H 1.988 2.110 2.527
C -3.406 -1.808 0.529
C 1.258 0.246 -0.016
C 1.136 1.484 2.798
H -1.282 -0.626 2.257
O -3.817 -2.805 -0.267
H -4.931 -4.476 -0.381
C -0.612 0.407 -2.808
O -3.726 -1.689 1.686
O 1.133 -1.028 -0.668
C 2.470 2.225 -0.639
C 0.287 1.326 -0.585
N 1.436 1.820 -2.793
H -0.067 -0.535 -2.768
H -0.375 2.387 -3.618
H -0.226 -1.508 3.359
H -1.544 0.230 -3.348
H -0.408 -2.046 1.686
H -0.080 1.913 0.262
H 2.382 2.849 0.257
H 1.845 -1.042 -1.317
C 0.217 1.473 -3.510
C -1.780 -0.109 -0.689
C -4.682 -3.746 0.380
C 2.687 -1.094 2.283
C -0.946 0.866 -1.384
H 3.322 2.562 -1.226
C -2.536 -0.897 -0.174
H 0.225 2.059 2.628
H -5.576 -3.248 0.746
H 3.601 -0.504 2.199
H 2.628 -1.444 3.315
H 2.049 1.013 -2.755
H 0.752 3.268 -1.475
H 3.282 0.592 0.365
Si 1.134 -0.136 1.859
H 2.784 -1.969 1.640

Harmonic vibrations (cm^-1): 16, 20, 39, 56, 68, 103, 113, 127, 139, 147, 158, 164, 173, 183, 192, 204, 211, 228, 238, 248, 259, 272, 313, 317, 331, 347, 366, 370, 428, 448, 470, 505, 550, 576, 594, 639, 641, 680, 693, 694, 703, 750, 766, 770, 772, 794, 818, 841, 852, 864, 864, 881, 919, 932, 937, 952, 995, 1001, 1034, 1037, 1053, 1100, 1113, 1125, 1142, 1160, 1184, 1191, 1207, 1223, 1241, 1255, 1274, 1286, 1288, 1295, 1301, 1310, 1327, 1331, 1336, 1350, 1366, 1375, 1394, 1395, 1451, 1456, 1460, 1463, 1469, 1476, 1477, 1480, 1487, 1496, 1497, 1505, 1508, 1521, 1765, 2302, 2989, 3004, 3018, 3023, 3025, 3026, 3030, 3052, 3053, 3066, 3090, 3100, 3101, 3103, 3109, 3109, 3115, 3116, 3136, 3148, 3183, 3504, 3554, 3772
Zero-point energy: 10.084 eV
Entropy at 298.15 K (vibrations below 60 cm^-1 counted as 60): 657.9 J/(mol K)
Rotational constants (GHz): 0.422, 0.224, 0.166